## Computed geometry (isolated molecules, Å, at the energy minimum)

14
C5H5NO3
C -0.453 0.624 0.987
C -0.187 0.637 -0.501
O -1.580 2.034 -2.005
O -0.346 -1.620 1.807
C -1.023 -0.721 1.366
N 1.656 -0.900 -0.381
H 2.320 -1.481 -0.861
H 0.473 0.790 1.536
H -2.096 -0.871 1.163
H -1.164 1.407 1.250
H 1.314 -1.219 0.511
C 0.900 -0.101 -1.181
O 1.113 0.044 -2.374
C -0.927 1.379 -1.318

Structure: NC(=O)C(=C=O)CC=O

26
C10H13NO2
N -2.884 -3.011 2.193
C -1.081 -0.812 0.785
C -0.315 -1.395 -0.393
H 0.898 0.505 -2.631
C 1.163 -0.998 -0.394
O -2.976 -4.177 2.286
H 2.148 3.252 1.277
H 1.160 2.944 -2.877
C 1.721 1.278 0.553
H -3.032 -0.894 -0.142
H -0.396 -2.483 -0.376
C 1.167 1.107 -1.772
H -0.778 -1.058 -1.325
H -1.018 0.279 0.769
H 1.667 -1.514 -1.214
O -2.712 -2.622 0.848
C 1.871 2.655 0.419
H -3.076 -0.750 1.624
C -2.545 -1.195 0.784
C 1.315 2.482 -1.912
C 1.667 3.261 -0.815
H -0.630 -1.141 1.725
H 1.885 0.811 1.517
C 1.368 0.486 -0.538
H 1.785 4.330 -0.922
H 1.629 -1.342 0.532

Structure: O=NOCCCCc1ccccc1

22
C8H10N2OS
H -3.744 1.869 -2.267
H 1.274 0.606 -0.064
C 1.208 -1.957 0.665
S -2.374 1.194 -0.368
C 0.055 -0.280 2.232
H -0.891 -1.415 0.603
C -2.739 1.595 -1.994
C 0.251 0.460 0.282
O 0.112 -0.645 3.378
C -1.634 1.541 -2.792
C -0.713 0.937 -0.743
C 0.072 -0.976 0.863
H -1.648 1.771 -3.845
H 0.266 1.854 2.050
C -0.468 1.165 -2.069
H 0.942 -2.896 1.158
N 2.458 -1.375 1.150
H 3.245 -1.935 0.857
H 1.315 -2.166 -0.400
H 2.461 -1.372 2.163
N 0.036 0.959 1.648
H 0.515 1.067 -2.506

Structure: NC[C@H]1C(=O)N[C@@H]1c1cccs1